**Calculated enthalpies of isomers (isolated molecules, 298.15 K)**

**C9H10S (±0.8 kJ/mol)**

| isomer | enthalpy above the lowest of these (kJ/mol) |
| --- | --- |
| SC/C=C\c1ccccc1 | 8.3 |
| SC/C=C/c1ccccc1 | 0.0 |

**C18H16F3NO (±1.4 kJ/mol)**

| isomer | enthalpy above the lowest of these (kJ/mol) |
| --- | --- |
| O=C(N[C@@H]1Cc2ccccc2C[C@@H]1C(F)(F)F)c1ccccc1 | 1.5 |
| O=C(N[C@@H]1Cc2ccccc2C[C@H]1C(F)(F)F)c1ccccc1 | 0.0 |

**C7H12ClNO2 (±0.9 kJ/mol)**

| isomer | enthalpy above the lowest of these (kJ/mol) |
| --- | --- |
| CN(C)[C@@H]1COC(=O)[C@@H]1CCl | 1.3 |
| CN(C)[C@@H]1COC(=O)[C@H]1CCl | 0.0 |

**C5H4F3NO5 (±1 kJ/mol)**

| isomer | enthalpy above the lowest of these (kJ/mol) |
| --- | --- |
| O=C(/C=C\OC(F)(F)F)OC[N+](=O)[O-] | 12.0 |
| O=C(/C=C/OC(F)(F)F)OC[N+](=O)[O-] | 0.0 |

**C8H16N2O2 (±0.9 kJ/mol)**

| isomer | enthalpy above the lowest of these (kJ/mol) |
| --- | --- |
| CC(C)(C)[C@@]1(/C=N\O)NCCO1 | 9.1 |
| CC(C)(C)[C@@]1(/C=N/O)NCCO1 | 0.0 |

**C3H3NO4 (±0.8 kJ/mol)**

| isomer | enthalpy above the lowest of these (kJ/mol) |
| --- | --- |
| O=C(O)/C=C\[N+](=O)[O-] | 19.8 |
| O=C(O)/C=C/[N+](=O)[O-] | 0.0 |

**C17H26N2O5 (±4 kJ/mol)**

| isomer | enthalpy above the lowest of these (kJ/mol) |
| --- | --- |
| C#CCN(C)[C@@]1(C(C)(C)CC(=O)OC(N)=O)CCC[C@@H]1C(=O)OC | 164.1 |
| COC(=O)[C@@H]1CCC[C@@H](C(=O)N[C@@H]2CC[C@@H]3[C@H](C2)C[C@@H]3O)N1C=O | 0.0 |

**C12H14N4O4S (±4 kJ/mol)**

| isomer | enthalpy above the lowest of these (kJ/mol) |
| --- | --- |
| Cc1c(C=O)nnc2cncc(S(=O)(=O)[C@@H](CN)CO)c12 | 159.1 |
| O=C[C@@H]1C[C@H]2[C@@H]3CNO[C@@H]3O[C@@]2(CC(=O)c2nnc[nH]2)S1 | 150.2 |
| Cc1cc(CO)c(S(C)(=O)=O)cc1C(=O)Nc1cn[nH]n1 | 0.0 |